Geometry, calculated (isolated molecules, Å, at the energy minimum)

CO/C(CCl)=N/CN(C)C, C6H13ClN2O:

23
C6H13ClN2O
C 0.72 -2.39 -2.32
O 1.37 -2.15 -1.07
C 1.08 -0.98 -0.48
C 1.87 -0.81 0.78
Cl 3.40 0.05 0.42
N 0.23 -0.18 -0.98
C -0.00 1.07 -0.27
N -0.82 0.87 0.92
C -2.15 0.38 0.55
C -0.93 2.12 1.65
H 1.09 -3.35 -2.66
H -0.36 -2.41 -2.19
H 0.97 -1.60 -3.03
H 2.14 -1.78 1.19
H 1.32 -0.23 1.51
H 0.93 1.54 0.05
H -0.50 1.75 -0.97
H -2.06 -0.55 -0.00
H -2.73 0.20 1.46
H -2.69 1.11 -0.07
H 0.06 2.46 1.94
H -1.53 1.96 2.55
H -1.42 2.91 1.05

Rotational constants (GHz): 1.309, 0.787, 0.541

C#C[C@@H]1COCC[C@]2(CCCC3CCCCC3)C[C@H]12, C18H28O:

47
C18H28O
C -2.53 -5.56 0.09
C -2.01 -4.63 -0.46
C -1.34 -3.52 -1.14
C -0.81 -4.04 -2.48
O -0.36 -3.03 -3.35
C 0.95 -2.58 -3.11
C 1.04 -1.52 -2.02
C 0.78 -1.95 -0.59
C 1.04 -0.84 0.42
C 0.05 0.32 0.33
C 0.30 1.37 1.41
C -0.78 2.45 1.50
C -0.92 3.28 0.22
C 0.28 4.19 -0.02
C 0.50 5.11 1.18
C 0.66 4.31 2.47
C -0.53 3.38 2.69
C 1.12 -3.34 -0.12
C -0.32 -2.89 -0.20
H -3.00 -6.38 0.58
H -2.09 -2.76 -1.38
H -1.63 -4.55 -2.99
H -0.02 -4.78 -2.31
H 1.28 -2.13 -4.05
H 1.61 -3.43 -2.90
H 2.05 -1.10 -2.06
H 0.35 -0.72 -2.29
H 2.06 -0.46 0.29
H 0.99 -1.26 1.42
H -0.97 -0.06 0.42
H 0.12 0.79 -0.66
H 0.36 0.86 2.38
H 1.28 1.82 1.25
H -1.73 1.93 1.67
H -1.82 3.90 0.32
H -1.09 2.63 -0.64
H 0.12 4.78 -0.92
H 1.18 3.59 -0.19
H 1.37 5.75 1.02
H -0.36 5.77 1.28
H 0.77 4.98 3.32
H 1.58 3.72 2.41
H -1.42 4.00 2.84
H -0.39 2.79 3.60
H 1.56 -3.46 0.85
H 1.46 -4.06 -0.85
H -0.77 -2.66 0.76

Rotational constants (GHz): 0.754, 0.143, 0.134

ONCc1ncccc1OC(F)(F)F, C7H7F3N2O2:

21
C7H7F3N2O2
O 2.44 1.23 -0.36
N 1.94 1.78 0.88
C 0.97 0.83 1.38
C -0.20 0.62 0.44
N -0.71 1.72 -0.11
C -1.74 1.61 -0.95
C -2.33 0.40 -1.27
C -1.82 -0.76 -0.69
C -0.74 -0.63 0.16
O -0.23 -1.76 0.82
C 0.56 -2.57 0.09
F 0.98 -3.54 0.89
F -0.08 -3.12 -0.94
F 1.62 -1.93 -0.40
H 3.38 1.20 -0.21
H 1.42 2.59 0.57
H 0.58 1.25 2.32
H 1.47 -0.10 1.61
H -2.11 2.54 -1.37
H -3.17 0.36 -1.95
H -2.25 -1.73 -0.89

Rotational constants (GHz): 0.926, 0.603, 0.423

C/C(=C\F)CC(=O)O, C5H7FO2:

15
C5H7FO2
C 0.81 0.93 1.24
C 0.78 0.24 -0.08
C 1.56 0.57 -1.10
F 2.45 1.58 -1.02
C -0.17 -0.91 -0.26
C -1.62 -0.50 -0.20
O -2.04 0.62 -0.18
O -2.42 -1.59 -0.18
H 1.53 1.75 1.23
H 1.09 0.23 2.03
H -0.17 1.33 1.48
H 1.57 0.09 -2.07
H -0.01 -1.67 0.51
H -0.02 -1.41 -1.22
H -3.33 -1.25 -0.16

Rotational constants (GHz): 4.547, 1.024, 0.980

CCC(C)(C)[Si](C)(C)C, C8H20Si:

29
C8H20Si
C -0.50 1.17 -2.23
C 0.00 1.68 -0.88
C -0.31 0.81 0.35
C -1.83 0.75 0.58
C 0.33 1.50 1.56
Si 0.40 -0.95 0.21
C 0.54 -1.70 1.92
C 2.11 -0.88 -0.56
C -0.70 -2.08 -0.79
H -0.28 1.90 -3.01
H -1.57 1.01 -2.23
H -0.02 0.24 -2.51
H 1.09 1.83 -0.94
H -0.43 2.67 -0.70
H -2.36 0.29 -0.26
H -2.07 0.18 1.47
H -2.22 1.76 0.71
H 1.41 1.54 1.48
H 0.07 0.99 2.49
H -0.04 2.53 1.63
H 1.27 -1.17 2.54
H 0.86 -2.74 1.84
H -0.41 -1.68 2.45
H 2.57 -1.87 -0.55
H 2.77 -0.21 0.00
H 2.08 -0.53 -1.59
H -1.69 -2.17 -0.34
H -0.27 -3.09 -0.83
H -0.84 -1.75 -1.82

Rotational constants (GHz): 1.493, 1.125, 0.983